## Reaction thermochemistry (computed, gas phase, 298.15 K, from a machine-learned potential, ±0.03 eV)

reaction: heat of reaction (eV)
- Cc1ccc(C2CCCCC2)cc1 + ClCl -> Cc1ccc(C2CCCCC2)c(Cl)c1 + Cl: -1.274
- Cc1ccc(C2CCCCC2)cc1 + ClCl -> Cc1ccc(C2CCC(Cl)CC2)cc1 + Cl: -1.407
- COC(=O)CNC(=O)C(N)OC(C)=O + C -> CNC(=O)C(N)OC(C)=O + COC(C)=O: 0.127
- COC(=O)CNC(=O)C(N)OC(C)=O + ClCl -> CC(=O)OC(N)C(=O)NCC(=O)OCCl + Cl: -1.133
- FC1CC(Cl)CC1F -> FC1C=CCC1F + Cl: 0.607
- FC1CC(Cl)CC1F + O -> OC1CC(F)C(F)C1 + Cl: 0.153